**Enthalpies of isomers (calculated, gas phase, 298.15 K)**

**C9H11F3O (±0.2 kcal/mol)**

isomer	relative enthalpy (kcal/mol)
C=C(C)/C=C(/OC(F)(F)F)C1CC1	0.9
C=C(C)/C=C(\OC(F)(F)F)C1CC1	0.0

**C12H9FN2 (±0.7 kcal/mol)**

isomer	relative enthalpy (kcal/mol)
CC#Cc1cc(-c2ccc(F)cc2)n[nH]1	39.1
C=Cc1cc(-c2ccccc2)nc(F)n1	0.0
Fc1ccncc1/C=N\c1ccccc1	16.0
C=Cc1nccc(-c2ccc(F)cc2)n1	7.1

**C6H4FNO (±0.19 kcal/mol)**

isomer	relative enthalpy (kcal/mol)
C=C/C=C(/C#N)C(=O)F	2.1
C=C/C=C(\C#N)C(=O)F	0.0

**C5H10N2O (±0.4 kcal/mol)**

isomer	relative enthalpy (kcal/mol)
NCC/C=N/CC=O	23.7
C/C=N/CNC(C)=O	0.0
NCC/N=C/CC=O	23.4

**C11H12ClNO (±0.2 kcal/mol)**

isomer	relative enthalpy (kcal/mol)
N[C@H]1CC[C@H](c2ccc(Cl)cc2)C1=O	0.0
N[C@H]1CC[C@@H](c2ccc(Cl)cc2)C1=O	0.5

**C13H17NO (±0.2 kcal/mol)**

isomer	relative enthalpy (kcal/mol)
O=C[C@H]1CCC[C@@H](Cc2ccccc2)N1	1.0
O=C[C@H]1CCC[C@H](Cc2ccccc2)N1	0.0

**C10H11Cl (±0.2 kcal/mol)**

isomer	relative enthalpy (kcal/mol)
Cl[C@H]1C[C@@H]1Cc1ccccc1	0.0
Cl[C@H]1C[C@H]1Cc1ccccc1	0.5

**C6H8FNO3 (±0.2 kcal/mol)**

isomer	relative enthalpy (kcal/mol)
C=CO[C@H](/C=C\CF)[N+](=O)[O-]	2.3
C=CO[C@H](/C=C/CF)[N+](=O)[O-]	0.0